# Computed geometry and vibrations (gas phase, Å, at the energy minimum)

## C#CCCN(C)/C=C/[Si](C)(C)C, C10H19NSi

31
C#CCCN(C)/C=C/[Si](C)(C)C
C -3.071 -3.754 2.857
C -2.245 -2.919 2.588
C -1.297 -1.864 2.243
C -2.024 -0.599 1.761
N -1.126 0.477 1.405
C -0.416 1.116 2.488
C -0.494 0.392 0.184
C 0.679 0.954 -0.176
Si 1.355 0.842 -1.891
C 1.527 2.551 -2.633
C 0.209 -0.182 -2.957
C 3.047 0.044 -1.858
H -3.787 -4.500 3.098
H -0.684 -1.627 3.114
H -0.622 -2.212 1.460
H -2.700 -0.252 2.541
H -2.630 -0.846 0.889
H 0.517 0.601 2.744
H -0.169 2.140 2.211
H -1.058 1.140 3.366
H -1.067 -0.181 -0.540
H 1.235 1.502 0.580
H 1.972 2.507 -3.629
H 2.164 3.183 -2.012
H 0.556 3.041 -2.717
H 0.096 -1.197 -2.571
H -0.784 0.266 -3.029
H 0.609 -0.258 -3.970
H 3.736 0.616 -1.233
H 2.995 -0.967 -1.454
H 3.477 -0.013 -2.859

Harmonic vibrations (cm^-1): 23, 33, 64, 83, 99, 121, 153, 157, 175, 181, 188, 192, 198, 226, 247, 279, 298, 318, 334, 420, 446, 455, 558, 634, 647, 652, 674, 697, 698, 752, 755, 775, 804, 808, 858, 859, 884, 899, 970, 991, 1031, 1061, 1101, 1149, 1195, 1214, 1284, 1284, 1292, 1302, 1314, 1316, 1369, 1399, 1419, 1458, 1458, 1460, 1462, 1470, 1471, 1479, 1482, 1492, 1499, 1524, 1650, 2175, 2988, 3023, 3024, 3025, 3043, 3055, 3080, 3083, 3104, 3105, 3107, 3109, 3110, 3110, 3111, 3128, 3133, 3142, 3463
Zero-point energy: 166.3 kcal/mol
Entropy at 298.15 K (vibrations below 60 cm^-1 counted as 60): 547.4 J/(mol K)
Rotational constants (GHz): 1.429, 0.310, 0.285

## C#CCCN(C)/C=C\c1ccc([N+](=O)[O-])cc1, C13H14N2O2

31
C#CCCN(C)/C=C\c1ccc([N+](=O)[O-])cc1
C -3.423 -0.358 0.976
C -2.709 -1.000 1.705
C -1.806 -1.736 2.584
C -0.678 -0.845 3.122
N 0.117 -0.248 2.079
C 1.001 -1.118 1.344
C 0.000 1.090 1.817
C 0.342 1.781 0.705
C 0.615 1.272 -0.637
C 1.550 1.918 -1.460
C 1.783 1.494 -2.758
C 1.062 0.412 -3.243
N 1.301 -0.044 -4.612
O 2.123 0.567 -5.281
O 0.665 -1.011 -5.010
C 0.109 -0.238 -2.473
C -0.113 0.199 -1.176
H -4.060 0.202 0.337
H -2.363 -2.153 3.425
H -1.377 -2.578 2.039
H -1.108 -0.046 3.724
H -0.037 -1.453 3.767
H 1.414 -1.855 2.035
H 0.516 -1.650 0.521
H 1.816 -0.531 0.926
H -0.370 1.655 2.665
H 0.357 2.857 0.815
H 2.105 2.758 -1.066
H 2.507 1.980 -3.392
H -0.451 -1.056 -2.898
H -0.887 -0.264 -0.580

Harmonic vibrations (cm^-1): 29, 35, 41, 56, 67, 86, 143, 163, 170, 205, 250, 273, 292, 304, 337, 348, 381, 427, 437, 471, 524, 541, 566, 620, 636, 654, 659, 702, 723, 730, 773, 786, 838, 852, 862, 871, 906, 936, 950, 988, 1009, 1020, 1032, 1058, 1098, 1121, 1133, 1152, 1182, 1198, 1229, 1249, 1265, 1308, 1329, 1343, 1360, 1380, 1398, 1435, 1442, 1456, 1478, 1480, 1492, 1496, 1526, 1538, 1572, 1639, 1642, 1681, 2178, 3010, 3022, 3046, 3071, 3085, 3106, 3127, 3145, 3179, 3188, 3189, 3230, 3232, 3460
Zero-point energy: 155.3 kcal/mol
Entropy at 298.15 K (vibrations below 60 cm^-1 counted as 60): 543.0 J/(mol K)
Rotational constants (GHz): 0.954, 0.229, 0.208

## C#CCN(C)/C=C\C(=O)O, C7H9NO2

19
C#CCN(C)/C=C\C(=O)O
C -2.261 1.211 1.510
C -1.119 0.835 1.423
C 0.260 0.348 1.289
N 0.323 -0.892 0.528
C -0.166 -2.050 1.259
C 0.226 -0.923 -0.824
C 0.444 -0.010 -1.809
C 0.999 1.329 -1.757
O 1.565 1.887 -0.837
O 0.867 1.947 -2.957
H -3.262 1.558 1.580
H 0.874 1.100 0.803
H 0.674 0.152 2.278
H -0.027 -2.947 0.663
H -1.225 -1.944 1.512
H 0.402 -2.157 2.181
H -0.086 -1.896 -1.183
H 0.215 -0.355 -2.805
H 1.297 2.804 -2.852

Harmonic vibrations (cm^-1): 27, 48, 91, 119, 154, 214, 252, 270, 323, 374, 393, 459, 555, 593, 612, 639, 673, 740, 779, 810, 822, 923, 953, 989, 1008, 1103, 1151, 1161, 1198, 1258, 1329, 1353, 1395, 1428, 1462, 1493, 1497, 1517, 1536, 1674, 1761, 2171, 3021, 3066, 3100, 3133, 3147, 3164, 3217, 3463, 3784
Zero-point energy: 94.9 kcal/mol
Entropy at 298.15 K (vibrations below 60 cm^-1 counted as 60): 427.6 J/(mol K)
Rotational constants (GHz): 1.977, 0.885, 0.730

## C#CCN(C)/C=C/C(C)=O, C8H11NO

21
C#CCN(C)/C=C/C(C)=O
C -1.780 -1.316 3.052
C -1.111 -0.358 2.759
C -0.268 0.778 2.361
N 0.515 0.510 1.168
C 1.521 -0.523 1.279
C -0.077 0.720 -0.038
C 0.272 0.175 -1.224
C -0.453 0.584 -2.432
C -0.064 -0.126 -3.706
O -1.324 1.439 -2.428
H -2.382 -2.152 3.310
H 0.410 1.028 3.177
H -0.892 1.650 2.173
H 2.304 -0.345 0.545
H 1.960 -0.485 2.273
H 1.100 -1.519 1.116
H -0.900 1.426 -0.035
H 1.051 -0.567 -1.313
H -0.662 0.247 -4.532
H -0.215 -1.200 -3.594
H 0.994 0.034 -3.912

Harmonic vibrations (cm^-1): 36, 48, 94, 111, 129, 139, 202, 228, 293, 304, 340, 358, 447, 505, 585, 596, 631, 652, 675, 803, 865, 934, 952, 967, 992, 1004, 1046, 1107, 1149, 1195, 1240, 1265, 1329, 1375, 1378, 1398, 1441, 1464, 1475, 1481, 1486, 1496, 1524, 1650, 1740, 2173, 3015, 3042, 3058, 3100, 3110, 3111, 3140, 3164, 3174, 3203, 3461
Zero-point energy: 108.5 kcal/mol
Entropy at 298.15 K (vibrations below 60 cm^-1 counted as 60): 445.8 J/(mol K)
Rotational constants (GHz): 2.518, 0.609, 0.570

## C#CCN(C)/C=C\C(C)=O, C8H11NO

21
C#CCN(C)/C=C\C(C)=O
C 3.298 0.211 2.381
C 2.151 -0.155 2.340
C 0.750 -0.593 2.258
N 0.195 -0.473 0.922
C 0.736 -1.375 -0.081
C -0.441 0.675 0.599
C -1.082 1.023 -0.551
C -1.545 0.154 -1.626
C -2.025 0.861 -2.874
O -1.614 -1.065 -1.537
H 4.308 0.535 2.421
H 0.143 -0.007 2.945
H 0.677 -1.632 2.578
H 1.663 -1.795 0.306
H 0.034 -2.163 -0.338
H 0.959 -0.814 -0.986
H -0.399 1.422 1.384
H -1.385 2.060 -0.612
H -1.206 1.421 -3.326
H -2.808 1.577 -2.622
H -2.409 0.132 -3.581

Harmonic vibrations (cm^-1): 31, 53, 64, 92, 117, 174, 218, 249, 276, 308, 324, 391, 423, 504, 594, 616, 651, 675, 748, 762, 810, 919, 935, 966, 987, 993, 1046, 1100, 1148, 1200, 1216, 1272, 1297, 1377, 1388, 1431, 1466, 1474, 1480, 1486, 1492, 1503, 1529, 1641, 1722, 2173, 3042, 3047, 3062, 3112, 3112, 3127, 3145, 3146, 3161, 3186, 3461
Zero-point energy: 108.5 kcal/mol
Entropy at 298.15 K (vibrations below 60 cm^-1 counted as 60): 446.8 J/(mol K)
Rotational constants (GHz): 3.483, 0.618, 0.588

## C#CCN(C)/C=C/C(F)(F)F, C7H8F3N

19
C#CCN(C)/C=C/C(F)(F)F
C 2.765 0.227 -1.806
C 1.615 -0.122 -1.892
C 0.210 -0.553 -1.929
N -0.365 -0.754 -0.610
C 0.206 -1.838 0.160
C -0.744 0.378 0.065
C -0.803 0.525 1.397
C -1.338 1.762 2.009
F -0.463 2.307 2.872
F -1.640 2.707 1.109
F -2.458 1.532 2.719
H 3.777 0.542 -1.742
H -0.387 0.191 -2.455
H 0.131 -1.487 -2.486
H -0.498 -2.143 0.931
H 0.385 -2.683 -0.500
H 1.151 -1.552 0.634
H -1.046 1.198 -0.574
H -0.497 -0.235 2.097

Harmonic vibrations (cm^-1): 32, 40, 101, 115, 140, 206, 217, 282, 307, 324, 352, 417, 466, 481, 567, 588, 609, 653, 675, 701, 800, 869, 908, 934, 979, 995, 1099, 1147, 1153, 1158, 1238, 1258, 1298, 1342, 1378, 1401, 1428, 1462, 1482, 1499, 1524, 1722, 2172, 3008, 3060, 3098, 3107, 3140, 3194, 3229, 3461
Zero-point energy: 88.4 kcal/mol
Entropy at 298.15 K (vibrations below 60 cm^-1 counted as 60): 442.8 J/(mol K)
Rotational constants (GHz): 2.036, 0.516, 0.480